Tautomeric equilibria (computed, isolated molecules, 298.15 K, ±0.5 kcal/mol):

tautomer A: tautomer B, ΔH (A to B) (kcal/mol), ΔG (A to B) (kcal/mol)
- CN(C)COC(=O)c1cccc(O)c1: CN(C)COC(=O)C1=CC=CC(=O)C1, 18.2, 17.4
- CC(=O)C1CCC(N)CC1: C=C(O)C1CCC(N)CC1, 11.5, 12.3
- CC(=O)C1CCC(N)CC1: CC(O)=C1CCC(N)CC1, 12.0, 12.0
- COC=NOC(=O)CCOC: COC=NOC(O)=CCOC, 22.6, 22.8